Calculated bonds broken and formed (isolated molecules, 298.15 K, bond dissociation enthalpies in kJ/mol, ±2 kJ/mol)

NC(=O)c1c[nH]nn1 + hydrogen peroxide, OO -> NC(=O)O + Oc1c[nH]nn1; broken C-C in NC(=O)c1c[nH]nn1 466.2, O-O in hydrogen peroxide, OO 209.5; formed C-O in NC(=O)O 457.1, C-O in Oc1c[nH]nn1 494.2; ΔH 675.7 - 951.3 = -275.6 kJ/mol